Conformers, calculated (gas phase, atoms numbered as in the SMILES, hydrogens last, from a machine-learned potential, ±0.004 eV):

**COC(=O)c1cccc2c(C(=O)Cc3nc(C)c[nH]3)nnc(F)c12**

| conformer | shape | relative energy (eV) |
| --- | --- | --- |
| 1 | C1-O2-C3-O4 5°; O2-C3-C5-C6 -120°; C9-C10-C11-O12 25°; C10-C11-C13-C14 60°; C11-C13-C14-N15 88° | 0.000 |
| 2 | C1-O2-C3-O4 5°; O2-C3-C5-C6 -119°; C9-C10-C11-O12 26°; C10-C11-C13-C14 60°; C11-C13-C14-N15 87° | 0.000 |
| 3 | C1-O2-C3-O4 -6°; O2-C3-C5-C6 119°; C9-C10-C11-O12 27°; C10-C11-C13-C14 59°; C11-C13-C14-N15 89° | 0.002 |
| 4 | C1-O2-C3-O4 -5°; O2-C3-C5-C6 116°; C9-C10-C11-O12 26°; C10-C11-C13-C14 60°; C11-C13-C14-N15 88° | 0.002 |
| 5 | C1-O2-C3-O4 -5°; O2-C3-C5-C6 120°; C9-C10-C11-O12 28°; C10-C11-C13-C14 59°; C11-C13-C14-N15 87° | 0.002 |

**C=CN1C[C@@H]1C(C)=O**

| conformer | shape | relative energy (eV) |
| --- | --- | --- |
| 1 | C1-C2-N3-C4 -111°; C4-C5-C6-C7 -53° | 0.000 |
| 2 | C1-C2-N3-C4 148°; C4-C5-C6-C7 -51° | 0.083 |
| 3 | C1-C2-N3-C4 150°; C4-C5-C6-C7 -35° | 0.088 |
| 4 | C1-C2-N3-C4 -171°; C4-C5-C6-C7 162° | 0.164 |

17
C=CN1C[C@@H]1C(C)=O conformer 1, 0.000 eV
C -1.539 2.141 -0.381
C -0.227 1.949 -0.245
N 0.404 0.694 -0.144
C 1.000 0.330 1.126
C -0.247 -0.343 0.639
C -0.208 -1.744 0.119
C 0.775 -2.060 -0.973
O -0.962 -2.572 0.583
H -2.240 1.319 -0.374
H -1.924 3.138 -0.526
H 0.470 2.776 -0.270
H 1.949 -0.184 1.072
H 0.872 1.013 1.956
H -1.160 -0.088 1.162
H 1.775 -1.714 -0.714
H 0.486 -1.524 -1.877
H 0.779 -3.130 -1.153

17
C=CN1C[C@@H]1C(C)=O conformer 2, 0.083 eV
C 0.397 2.235 1.797
C -0.033 0.989 1.634
N 0.341 0.216 0.501
C 0.448 -1.216 0.752
C -0.725 -0.678 0.016
C -0.864 -0.846 -1.462
C 0.297 -0.454 -2.331
O -1.902 -1.280 -1.914
H 1.049 2.692 1.067
H 0.100 2.805 2.663
H -0.690 0.514 2.363
H 1.241 -1.718 0.217
H 0.266 -1.565 1.761
H -1.669 -0.669 0.547
H 0.379 0.632 -2.336
H 0.126 -0.820 -3.338
H 1.238 -0.835 -1.938

17
C=CN1C[C@@H]1C(C)=O conformer 3, 0.088 eV
C -2.055 1.959 -0.778
C -1.401 0.839 -1.064
N -0.647 0.150 -0.074
C -0.566 -1.292 -0.268
C 0.605 -0.439 -0.593
C 1.808 -0.366 0.290
C 1.602 -0.463 1.776
O 2.907 -0.254 -0.211
H -2.620 2.471 -1.540
H -2.028 2.371 0.220
H -1.417 0.409 -2.064
H -0.575 -1.874 0.642
H -1.103 -1.718 -1.106
H 0.827 -0.281 -1.642
H 0.713 0.085 2.081
H 2.486 -0.089 2.282
H 1.462 -1.511 2.047

17
C=CN1C[C@@H]1C(C)=O conformer 4, 0.164 eV
C -0.271 -0.500 -2.668
C -0.260 -0.966 -1.423
N 0.906 -0.827 -0.619
C 0.922 -1.534 0.646
C 0.792 -0.055 0.650
C -0.524 0.540 1.042
C -0.492 1.989 1.439
O -1.551 -0.106 1.020
H 0.599 -0.008 -3.080
H -1.150 -0.607 -3.284
H -1.119 -1.467 -0.991
H 0.026 -2.078 0.920
H 1.868 -1.978 0.917
H 1.663 0.556 0.842
H 0.222 2.141 2.249
H -1.481 2.313 1.746
H -0.150 2.586 0.592

**C=C(C)C/C=C\N**

| conformer | shape | relative energy (eV) |
| --- | --- | --- |
| 1 | C1-C2-C4-C5 0°; C2-C4-C5-C6 -75°; C5-C6-N7-H17 160° | 0.000 |
| 2 | C1-C2-C4-C5 113°; C2-C4-C5-C6 99°; C5-C6-N7-H17 19° | 0.021 |
| 3 | C1-C2-C4-C5 129°; C2-C4-C5-C6 -48°; C5-C6-N7-H17 -16° | 0.022 |
| 4 | C1-C2-C4-C5 -5°; C2-C4-C5-C6 79°; C5-C6-N7-H17 147° | 0.029 |
| 5 | C1-C2-C4-C5 113°; C2-C4-C5-C6 103°; C5-C6-N7-H17 -155° | 0.031 |

18
C=C(C)C/C=C\N conformer 1, 0.000 eV
C 1.536 0.342 0.520
C 0.909 -0.377 -0.413
C 1.506 -1.626 -0.991
C -0.451 -0.016 -0.969
C -1.106 1.221 -0.431
C -1.663 1.278 0.784
N -1.703 0.216 1.685
H 2.508 0.043 0.888
H 1.095 1.244 0.920
H 0.848 -2.481 -0.824
H 2.476 -1.845 -0.551
H 1.628 -1.527 -2.071
H -1.109 -0.877 -0.797
H -0.357 0.059 -2.055
H -1.162 2.099 -1.056
H -2.177 2.173 1.109
H -1.859 0.488 2.640
H -0.919 -0.414 1.612

18
C=C(C)C/C=C\N conformer 2, 0.021 eV
C -2.227 0.130 -1.325
C -1.165 -0.207 -0.591
C -1.287 -0.934 0.714
C 0.237 0.144 -1.026
C 0.884 1.152 -0.119
C 1.752 0.873 0.861
N 2.168 -0.397 1.266
H -2.115 0.653 -2.266
H -3.231 -0.108 -1.003
H -0.790 -0.378 1.511
H -2.328 -1.089 0.986
H -0.797 -1.908 0.656
H 0.835 -0.772 -1.064
H 0.205 0.538 -2.043
H 0.596 2.186 -0.246
H 2.149 1.675 1.469
H 2.011 -1.130 0.594
H 3.106 -0.428 1.627

18
C=C(C)C/C=C\N conformer 3, 0.022 eV
C -1.069 -0.077 1.832
C -0.905 0.267 0.552
C -1.748 -0.311 -0.543
C 0.139 1.277 0.137
C 1.063 0.834 -0.970
C 1.705 -0.340 -1.020
N 1.558 -1.400 -0.134
H -1.833 -0.782 2.131
H -0.450 0.349 2.611
H -2.248 0.483 -1.099
H -2.502 -0.987 -0.146
H -1.124 -0.855 -1.252
H 0.716 1.567 1.021
H -0.382 2.177 -0.197
H 1.245 1.523 -1.782
H 2.362 -0.551 -1.853
H 1.107 -1.186 0.740
H 2.366 -1.987 -0.028

18
C=C(C)C/C=C\N conformer 4, 0.029 eV
C -0.102 1.068 1.338
C 0.581 0.925 0.202
C 1.208 2.090 -0.506
C 0.772 -0.407 -0.489
C 0.250 -1.621 0.217
C -1.040 -1.981 0.235
N -2.096 -1.241 -0.288
H -0.556 0.219 1.828
H -0.221 2.042 1.792
H 0.811 2.188 -1.519
H 1.028 3.022 0.025
H 2.286 1.948 -0.603
H 0.313 -0.329 -1.485
H 1.840 -0.533 -0.685
H 0.949 -2.247 0.752
H -1.344 -2.885 0.745
H -2.849 -1.784 -0.672
H -1.830 -0.476 -0.887

**C1CN[C@@]23OCCC[C@@H]2NCC[C@@H]3C1**

| conformer | shape | relative energy (eV) |
| --- | --- | --- |
| 1 | O5 on C4 axial; C9 on C4 equatorial; C12 on C13 equatorial; N3 on C4 axial; C13 on C4 equatorial; N10 on C9 axial; N3 on C4 equatorial; O5 on C4 axial; C8 on C9 equatorial; C14 on C13 equatorial | 0.000 |
| 2 | differs in other angles | 0.230 |

**C1CN[C@@]23OCCC[C@H]2NCC[C@H]3C1**

| conformer | shape | relative energy (eV) |
| --- | --- | --- |
| 1 | O5 on C4 axial; C9 on C4 equatorial; C12 on C13 axial; N3 on C4 axial; C13 on C4 equatorial; N10 on C9 equatorial; N3 on C4 axial; O5 on C4 equatorial; C8 on C9 equatorial; C14 on C13 equatorial | 0.000 |
| 2 | differs in other angles | 0.092 |
| 3 | differs in other angles | 0.248 |
| 4 | differs in other angles | 0.281 |

**O=S(=O)(c1cnsc1)[C@@H]1CC[C@@]23CCC[C@@H]2C[C@@H]13**

| conformer | shape | relative energy (eV) |
| --- | --- | --- |
| 1 | O1-S2-C4-C5 26°; O1-S2-C9-C10 63° | 0.000 |
| 2 | O1-S2-C4-C5 34°; O1-S2-C9-C10 -176° | 0.024 |
| 3 | O1-S2-C4-C5 28°; O1-S2-C9-C10 -54° | 0.035 |
| 4 | O1-S2-C4-C5 -32°; O1-S2-C9-C10 -69° | 0.132 |
| 5 | O1-S2-C4-C5 34°; O1-S2-C9-C10 -175° | 0.137 |